## Computed electron affinities of radicals (gas phase, 298.15 K, ±0.02 eV)

{"radical": "[NH]NC(N)=S", "anion": "[NH-]NC(N)=S", "electron_affinity_ev": 1.458}
{"radical": "N[N]C(N)=S", "anion": "N[N-]C(N)=S", "electron_affinity_ev": 2.101}
{"radical": "NCNC(=S)N[CH]C(=O)O", "anion": "NCNC(=S)N[CH-]C(=O)O", "electron_affinity_ev": 2.194}
{"radical": "[NH]c1ccc(NC(=S)NC2CCC2)cc1", "anion": "[NH-]c1ccc(NC(=S)NC2CCC2)cc1", "electron_affinity_ev": 2.205}
{"radical": "Nc1ccc([N]C(=S)NC2CCC2)cc1", "anion": "Nc1ccc([N-]C(=S)NC2CCC2)cc1", "electron_affinity_ev": 2.566}
{"radical": "[NH]C(=S)NN", "anion": "[NH-]C(=S)NN", "electron_affinity_ev": 2.945}
{"radical": "Nc1ccc(NC(=S)[N]C2CCC2)cc1", "anion": "Nc1ccc(NC(=S)[N-]C2CCC2)cc1", "electron_affinity_ev": 3.065}
{"radical": "NCNC(=S)[N]C(=O)O", "anion": "NCNC(=S)[N-]C(=O)O", "electron_affinity_ev": 3.180}
{"radical": "NCNC(=S)[N]OC(F)(F)F", "anion": "NCNC(=S)[N-]OC(F)(F)F", "electron_affinity_ev": 3.241}
{"radical": "NCNC(=S)[N]CC(=O)O", "anion": "NCNC(=S)[N-]CC(=O)O", "electron_affinity_ev": 3.249}
{"radical": "NC[N]C(=S)NCC(=O)O", "anion": "NC[N-]C(=S)NCC(=O)O", "electron_affinity_ev": 3.450}
{"radical": "NC[N]C(=S)NOC(F)(F)F", "anion": "NC[N-]C(=S)NOC(F)(F)F", "electron_affinity_ev": 3.612}
{"radical": "NC[N]C(=S)NC(=O)O", "anion": "NC[N-]C(=S)NC(=O)O", "electron_affinity_ev": 3.869}
{"radical": "NCNC(=S)NC([O])=O", "anion": "NCNC(=S)NC(=O)[O-]", "electron_affinity_ev": 4.137}
{"radical": "NCNC(=S)NCC([O])=O", "anion": "NCNC(=S)NCC(=O)[O-]", "electron_affinity_ev": 4.402}